## Bond dissociation enthalpy by substituent (calculated, isolated molecules, 298.15 K, from a machine-learned potential, ±2 kJ/mol)

substituent      molecule                         product                                  bond dissociation enthalpy (kJ/mol)
aminomethyl      NCN1CCOC(Cc2ccccc2)C1            NCN1CCO[C](Cc2ccccc2)C1 + [H]            387.1
bromo            BrN1CCOC(Cc2ccccc2)C1            BrN1CCO[C](Cc2ccccc2)C1 + [H]            400.7
hydroxymethyl    OCN1CCOC(Cc2ccccc2)C1            OCN1CCO[C](Cc2ccccc2)C1 + [H]            401.0
acetyl           CC(=O)N1CCOC(Cc2ccccc2)C1        CC(=O)N1CCO[C](Cc2ccccc2)C1 + [H]        401.5
vinyl            C=CN1CCOC(Cc2ccccc2)C1           C=CN1CCO[C](Cc2ccccc2)C1 + [H]           401.9
H                c1ccc(CC2CNCCO2)cc1              c1ccc(C[C]2CNCCO2)cc1 + [H]              402.3
methoxycarbonyl  COC(=O)N1CCOC(Cc2ccccc2)C1       COC(=O)N1CCO[C](Cc2ccccc2)C1 + [H]       402.6
acetoxy          CC(=O)ON1CCOC(Cc2ccccc2)C1       CC(=O)ON1CCO[C](Cc2ccccc2)C1 + [H]       402.6
methyl           CN1CCOC(Cc2ccccc2)C1             CN1CCO[C](Cc2ccccc2)C1 + [H]             402.7
methylthio       CSN1CCOC(Cc2ccccc2)C1            CSN1CCO[C](Cc2ccccc2)C1 + [H]            402.9
nitro            O=[N+]([O-])N1CCOC(Cc2ccccc2)C1  O=[N+]([O-])N1CCO[C](Cc2ccccc2)C1 + [H]  403.5
trifluoromethyl  FC(F)(F)N1CCOC(Cc2ccccc2)C1      FC(F)(F)N1CCO[C](Cc2ccccc2)C1 + [H]      404.2